Reaction enthalpies from bond strengths (calculated, gas phase, 298.15 K, bond dissociation enthalpies in kJ/mol, machine-learned potential, ±2 kJ/mol)

FCC=CC[SiH3] + CCl (chloromethane) -> C (methane) + FC(Cl)C=CC[SiH3]; broken H-C in FCC=CC[SiH3] 352, C-Cl in CCl (chloromethane) 350; formed H-C in C (methane) 438, C-Cl in FC(Cl)C=CC[SiH3] 293; ΔH 702 - 731 = -29 kJ/mol

ONc1ncn[nH]1 + C (methane) -> CNc1ncn[nH]1 + O (water); broken N-O in ONc1ncn[nH]1 204, C-H in C (methane) 438; formed N-C in CNc1ncn[nH]1 299, O-H in O (water) 496; ΔH 642 - 795 = -153 kJ/mol

Clc1nc(C2CC2)co1 + [H][H] (hydrogen) -> c1nc(C2CC2)co1 + Cl (hydrogen chloride); broken C-Cl in Clc1nc(C2CC2)co1 404, H-H in [H][H] (hydrogen) 435; formed C-H in c1nc(C2CC2)co1 489, Cl-H in Cl (hydrogen chloride) 431; ΔH 839 - 920 = -81 kJ/mol

CC(C)C1COC(OS(=O)(=O)O)C1 + Cl (hydrogen chloride) -> CC(C)C1COC(Cl)(OS(=O)(=O)O)C1 + [H][H] (hydrogen); broken C-H in CC(C)C1COC(OS(=O)(=O)O)C1 432, Cl-H in Cl (hydrogen chloride) 431; formed C-Cl in CC(C)C1COC(Cl)(OS(=O)(=O)O)C1 357, H-H in [H][H] (hydrogen) 435; ΔH 863 - 792 = 71 kJ/mol

O=C(OCF)c1cccc(Br)c1 + C (methane) -> CCOC(=O)c1cccc(Br)c1 + F (hydrogen fluoride); broken C-F in O=C(OCF)c1cccc(Br)c1 479, C-H in C (methane) 438; formed C-C in CCOC(=O)c1cccc(Br)c1 378, F-H in F (hydrogen fluoride) 570; ΔH 917 - 948 = -31 kJ/mol